# Conformers (computed, gas phase, atoms numbered as in the SMILES, hydrogens last, from a machine-learned potential, ±0.1 kcal/mol)

## O=[N+]([O-])[C@]12CCC[C@@H]1CC[C@H]1CCC[C@H]12

conformer	shape	ΔE (kcal/mol)
1	O1-N2-C4-C5 -71°; N2 on C4 axial; C5 on C4 equatorial; C7 on C8 equatorial; C12 on C11 equatorial; C14 on C15 axial	0.00
2	O1-N2-C4-C5 -173°; N2 on C4 axial; C5 on C4 equatorial; C7 on C8 equatorial; C12 on C11 equatorial; C14 on C15 axial	0.57

## CO[C@H]1CN1

conformer	shape	ΔE (kcal/mol)
1	C1-O2-C3-C4 -146°	0.00
2	C1-O2-C3-C4 -154°	0.73
3	C1-O2-C3-C4 90°	1.21
4	C1-O2-C3-C4 86°	1.81